**Electron affinities of radicals (calculated, gas phase, 298.15 K, machine-learned potential, ±2 kJ/mol)**

radical: anion, electron affinity (kJ/mol)
- NC1CCCCC1C[O]: NC1CCCCC1C[O-], 209.7
- [NH]C1CCCCC1F: [NH-]C1CCCCC1F, 107.1
- [NH]C1CCCCC1N: [NH-]C1CCCCC1N, 102.2
- NC1CCCCC1[S]: NC1CCCCC1[S-], 221.5
- NCC1CCCCC1[O]: NCC1CCCCC1[O-], 219.0
- [NH]CC1CCCCC1S: [NH-]CC1CCCCC1S, 89.8
- NCC1CCCCC1[S]: NCC1CCCCC1[S-], 222.7
- O=C[C]1CCCCC1F: O=C[C-]1CCCCC1F, 207.4
- [O]C1CCCCC1Cl: [O-]C1CCCCC1Cl, 233.8